Conformers of C#C[C@@]12CCC[C@H](C)[C@@]1(O)[C@@]2(C#N)NP(C)C (computed, gas phase, atoms numbered as in the SMILES, hydrogens last, ±0.004 eV):

| conformer | shape | energy above the lowest (eV) |
| --- | --- | --- |
| 1 | C7-C9-O10-H29 99°; C9-C11-N14-P15 -75°; C11-N14-P15-C16 159° | 0.000 |
| 2 | C7-C9-O10-H29 107°; C9-C11-N14-P15 156°; C11-N14-P15-C16 -20° | 0.055 |
| 3 | C7-C9-O10-H29 -34°; C9-C11-N14-P15 -69°; C11-N14-P15-C16 165° | 0.073 |
| 4 | C7-C9-O10-H29 -38°; C9-C11-N14-P15 156°; C11-N14-P15-C16 -21° | 0.129 |